## Bond dissociation enthalpies (computed, isolated molecules, 298.15 K, ±0.4 kcal/mol)

### OCC(S)CS

{"bond": "C-S", "radicals_formed": "[CH2]C(S)CO + [SH]", "bond_dissociation_enthalpy_kcal_per_mol": 73.3}
{"bond": "C-S", "radicals_formed": "OC[CH]CS + [SH]", "bond_dissociation_enthalpy_kcal_per_mol": 73.8}
{"bond": "C-C", "radicals_formed": "OC[CH]S + [CH2]S", "bond_dissociation_enthalpy_kcal_per_mol": 77.8}
{"bond": "C-C", "radicals_formed": "[CH2]O + S[CH]CS", "bond_dissociation_enthalpy_kcal_per_mol": 80.8}
{"bond": "S-H", "radicals_formed": "OCC(S)C[S] + [H]", "bond_dissociation_enthalpy_kcal_per_mol": 86.5}
{"bond": "S-H", "radicals_formed": "OCC([S])CS + [H]", "bond_dissociation_enthalpy_kcal_per_mol": 88.3}
{"bond": "C-H", "radicals_formed": "OCC(S)[CH]S + [H]", "bond_dissociation_enthalpy_kcal_per_mol": 92.6}
{"bond": "C-H", "radicals_formed": "OC[C](S)CS + [H]", "bond_dissociation_enthalpy_kcal_per_mol": 92.6}
{"bond": "C-O", "radicals_formed": "[OH] + [CH2]C(S)CS", "bond_dissociation_enthalpy_kcal_per_mol": 94.3}
{"bond": "C-H", "radicals_formed": "O[CH]C(S)CS + [H]", "bond_dissociation_enthalpy_kcal_per_mol": 95.7}
{"bond": "O-H", "radicals_formed": "[O]CC(S)CS + [H]", "bond_dissociation_enthalpy_kcal_per_mol": 105.4}

### OCC([SiH3])CBr

{"bond": "C-Br", "radicals_formed": "[CH2]C([SiH3])CO + [Br]", "bond_dissociation_enthalpy_kcal_per_mol": 69.4}
{"bond": "C-Si", "radicals_formed": "OC[CH]CBr + [SiH3]", "bond_dissociation_enthalpy_kcal_per_mol": 80.4}
{"bond": "C-C", "radicals_formed": "[CH2]O + [SiH3][CH]CBr", "bond_dissociation_enthalpy_kcal_per_mol": 82.0}
{"bond": "C-C", "radicals_formed": "OC[CH][SiH3] + [CH2]Br", "bond_dissociation_enthalpy_kcal_per_mol": 86.1}
{"bond": "Si-H", "radicals_formed": "OCC([SiH2])CBr + [H]", "bond_dissociation_enthalpy_kcal_per_mol": 92.3}
{"bond": "C-O", "radicals_formed": "[OH] + [CH2]C([SiH3])CBr", "bond_dissociation_enthalpy_kcal_per_mol": 93.0}
{"bond": "C-H", "radicals_formed": "OC[C]([SiH3])CBr + [H]", "bond_dissociation_enthalpy_kcal_per_mol": 93.4}
{"bond": "C-H", "radicals_formed": "O[CH]C([SiH3])CBr + [H]", "bond_dissociation_enthalpy_kcal_per_mol": 94.9}
{"bond": "C-H", "radicals_formed": "OCC([SiH3])[CH]Br + [H]", "bond_dissociation_enthalpy_kcal_per_mol": 97.4}
{"bond": "O-H", "radicals_formed": "[O]CC([SiH3])CBr + [H]", "bond_dissociation_enthalpy_kcal_per_mol": 105.5}

### OCC([SiH3])CO

{"bond": "C-C", "radicals_formed": "[CH2]O + OC[CH][SiH3]", "bond_dissociation_enthalpy_kcal_per_mol": 83.4}
{"bond": "C-Si", "radicals_formed": "OC[CH]CO + [SiH3]", "bond_dissociation_enthalpy_kcal_per_mol": 84.8}
{"bond": "Si-H", "radicals_formed": "OCC([SiH2])CO + [H]", "bond_dissociation_enthalpy_kcal_per_mol": 92.5}
{"bond": "C-H", "radicals_formed": "O[CH]C([SiH3])CO + [H]", "bond_dissociation_enthalpy_kcal_per_mol": 92.6}
{"bond": "C-O", "radicals_formed": "[OH] + [CH2]C([SiH3])CO", "bond_dissociation_enthalpy_kcal_per_mol": 93.0}
{"bond": "C-H", "radicals_formed": "OC[C]([SiH3])CO + [H]", "bond_dissociation_enthalpy_kcal_per_mol": 97.0}
{"bond": "O-H", "radicals_formed": "[O]CC([SiH3])CO + [H]", "bond_dissociation_enthalpy_kcal_per_mol": 106.1}

### OCCC(Br)CO

{"bond": "C-Br", "radicals_formed": "OC[CH]CCO + [Br]", "bond_dissociation_enthalpy_kcal_per_mol": 72.0}
{"bond": "C-C", "radicals_formed": "[CH2]O + [CH2]C(Br)CO", "bond_dissociation_enthalpy_kcal_per_mol": 85.7}
{"bond": "C-C", "radicals_formed": "OCC[CH]Br + [CH2]O", "bond_dissociation_enthalpy_kcal_per_mol": 88.7}
{"bond": "C-C", "radicals_formed": "[CH2]CO + OC[CH]Br", "bond_dissociation_enthalpy_kcal_per_mol": 92.4}
{"bond": "C-H", "radicals_formed": "O[CH]C(Br)CCO + [H]", "bond_dissociation_enthalpy_kcal_per_mol": 93.6}
{"bond": "C-O", "radicals_formed": "[CH2]C(Br)CCO + [OH]", "bond_dissociation_enthalpy_kcal_per_mol": 93.9}
{"bond": "C-O", "radicals_formed": "[OH] + [CH2]CC(Br)CO", "bond_dissociation_enthalpy_kcal_per_mol": 95.8}
{"bond": "C-H", "radicals_formed": "O[CH]CC(Br)CO + [H]", "bond_dissociation_enthalpy_kcal_per_mol": 96.2}
{"bond": "C-H", "radicals_formed": "OCC[C](Br)CO + [H]", "bond_dissociation_enthalpy_kcal_per_mol": 96.3}
{"bond": "C-H", "radicals_formed": "OC[CH]C(Br)CO + [H]", "bond_dissociation_enthalpy_kcal_per_mol": 97.6}
{"bond": "O-H", "radicals_formed": "[O]CCC(Br)CO + [H]", "bond_dissociation_enthalpy_kcal_per_mol": 105.7}
{"bond": "O-H", "radicals_formed": "[O]CC(Br)CCO + [H]", "bond_dissociation_enthalpy_kcal_per_mol": 108.1}

### OCCC(CO)CF

{"bond": "C-C", "radicals_formed": "OCC[CH]CF + [CH2]O", "bond_dissociation_enthalpy_kcal_per_mol": 85.3}
{"bond": "C-C", "radicals_formed": "[CH2]O + [CH2]C(CO)CF", "bond_dissociation_enthalpy_kcal_per_mol": 87.8}
{"bond": "C-C", "radicals_formed": "OC[CH]CCO + [CH2]F", "bond_dissociation_enthalpy_kcal_per_mol": 90.0}
{"bond": "C-C", "radicals_formed": "[CH2]CO + OC[CH]CF", "bond_dissociation_enthalpy_kcal_per_mol": 90.7}
{"bond": "C-H", "radicals_formed": "O[CH]C(CF)CCO + [H]", "bond_dissociation_enthalpy_kcal_per_mol": 93.6}
{"bond": "C-H", "radicals_formed": "O[CH]CC(CO)CF + [H]", "bond_dissociation_enthalpy_kcal_per_mol": 94.0}
{"bond": "C-O", "radicals_formed": "[OH] + [CH2]CC(CO)CF", "bond_dissociation_enthalpy_kcal_per_mol": 95.2}
{"bond": "C-O", "radicals_formed": "[CH2]C(CF)CCO + [OH]", "bond_dissociation_enthalpy_kcal_per_mol": 95.3}
{"bond": "C-H", "radicals_formed": "OCC[C](CO)CF + [H]", "bond_dissociation_enthalpy_kcal_per_mol": 97.3}
{"bond": "C-H", "radicals_formed": "OC[CH]C(CO)CF + [H]", "bond_dissociation_enthalpy_kcal_per_mol": 98.7}
{"bond": "C-H", "radicals_formed": "OCCC([CH]F)CO + [H]", "bond_dissociation_enthalpy_kcal_per_mol": 99.4}
{"bond": "O-H", "radicals_formed": "[O]CC(CF)CCO + [H]", "bond_dissociation_enthalpy_kcal_per_mol": 106.7}
{"bond": "O-H", "radicals_formed": "[O]CCC(CO)CF + [H]", "bond_dissociation_enthalpy_kcal_per_mol": 106.7}
{"bond": "C-F", "radicals_formed": "[CH2]C(CO)CCO + [F]", "bond_dissociation_enthalpy_kcal_per_mol": 112.7}

### OCCCC(F)F

{"bond": "C-C", "radicals_formed": "[CH2]O + [CH2]CC(F)F", "bond_dissociation_enthalpy_kcal_per_mol": 86.9}
{"bond": "C-C", "radicals_formed": "[CH2]CO + [CH2]C(F)F", "bond_dissociation_enthalpy_kcal_per_mol": 92.5}
{"bond": "C-O", "radicals_formed": "[OH] + [CH2]CCC(F)F", "bond_dissociation_enthalpy_kcal_per_mol": 94.5}
{"bond": "C-H", "radicals_formed": "O[CH]CCC(F)F + [H]", "bond_dissociation_enthalpy_kcal_per_mol": 94.9}
{"bond": "C-C", "radicals_formed": "[CH2]CCO + F[CH]F", "bond_dissociation_enthalpy_kcal_per_mol": 96.5}
{"bond": "C-H", "radicals_formed": "OC[CH]CC(F)F + [H]", "bond_dissociation_enthalpy_kcal_per_mol": 100.0}
{"bond": "C-H", "radicals_formed": "OCC[CH]C(F)F + [H]", "bond_dissociation_enthalpy_kcal_per_mol": 100.6}
{"bond": "C-H", "radicals_formed": "OCCC[C](F)F + [H]", "bond_dissociation_enthalpy_kcal_per_mol": 101.2}
{"bond": "O-H", "radicals_formed": "[O]CCCC(F)F + [H]", "bond_dissociation_enthalpy_kcal_per_mol": 105.2}
{"bond": "C-F", "radicals_formed": "OCCC[CH]F + [F]", "bond_dissociation_enthalpy_kcal_per_mol": 121.8}

### OCCCC1CCC1

{"bond": "C-C", "radicals_formed": "[CH2]O + [CH2]CC1CCC1", "bond_dissociation_enthalpy_kcal_per_mol": 86.2}
{"bond": "C-C", "radicals_formed": "[CH2]CO + [CH2]C1CCC1", "bond_dissociation_enthalpy_kcal_per_mol": 88.4}
{"bond": "C-C", "radicals_formed": "[CH2]CCO + [CH]1CCC1", "bond_dissociation_enthalpy_kcal_per_mol": 90.2}
{"bond": "C-O", "radicals_formed": "[OH] + [CH2]CCC1CCC1", "bond_dissociation_enthalpy_kcal_per_mol": 94.0}
{"bond": "C-H", "radicals_formed": "O[CH]CCC1CCC1 + [H]", "bond_dissociation_enthalpy_kcal_per_mol": 94.9}
{"bond": "C-H", "radicals_formed": "OCCC[C]1CCC1 + [H]", "bond_dissociation_enthalpy_kcal_per_mol": 98.5}
{"bond": "C-H", "radicals_formed": "OCC[CH]C1CCC1 + [H]", "bond_dissociation_enthalpy_kcal_per_mol": 98.5}
{"bond": "C-H", "radicals_formed": "OC[CH]CC1CCC1 + [H]", "bond_dissociation_enthalpy_kcal_per_mol": 99.4}
{"bond": "C-H", "radicals_formed": "OCCCC1C[CH]C1 + [H]", "bond_dissociation_enthalpy_kcal_per_mol": 100.2}
{"bond": "C-H", "radicals_formed": "OCCCC1[CH]CC1 + [H]", "bond_dissociation_enthalpy_kcal_per_mol": 100.4}
{"bond": "O-H", "radicals_formed": "[O]CCCC1CCC1 + [H]", "bond_dissociation_enthalpy_kcal_per_mol": 104.5}

### C#CC(Cl)CBr

{"bond": "C-Cl", "radicals_formed": "C#C[CH]CBr + [Cl]", "bond_dissociation_enthalpy_kcal_per_mol": 68.6}
{"bond": "C-Br", "radicals_formed": "C#CC([CH2])Cl + [Br]", "bond_dissociation_enthalpy_kcal_per_mol": 69.6}
{"bond": "C-C", "radicals_formed": "C#C[CH]Cl + [CH2]Br", "bond_dissociation_enthalpy_kcal_per_mol": 76.1}
{"bond": "C-H", "radicals_formed": "C#C[C](Cl)CBr + [H]", "bond_dissociation_enthalpy_kcal_per_mol": 85.1}
{"bond": "C-H", "radicals_formed": "C#CC(Cl)[CH]Br + [H]", "bond_dissociation_enthalpy_kcal_per_mol": 98.8}
{"bond": "C-C", "radicals_formed": "[C]#C + Cl[CH]CBr", "bond_dissociation_enthalpy_kcal_per_mol": 116.5}
{"bond": "C-H", "radicals_formed": "[C]#CC(Cl)CBr + [H]", "bond_dissociation_enthalpy_kcal_per_mol": 134.1}